Conformers, computed (isolated molecules, atoms numbered as in the SMILES, hydrogens last, ±0.004 eV):

C[Si](C)(C)c1ccnc(O)n1

| conformer | shape | energy above the lowest (eV) |
| --- | --- | --- |
| 1 | C1-Si2-C5-C6 -4°; N8-C9-O10-H23 0° | 0.000 |
| 2 | C1-Si2-C5-C6 -180°; N8-C9-O10-H23 0° | 0.041 |
| 3 | C1-Si2-C5-C6 180°; N8-C9-O10-H23 -180° | 0.042 |

C=C(CC(C)=O)C1CC1

| conformer | shape | energy above the lowest (eV) |
| --- | --- | --- |
| 1 | C1-C2-C3-C4 119°; C2-C3-C4-C5 -73°; C1-C2-C7-C8 -82° | 0.000 |
| 2 | C1-C2-C3-C4 108°; C2-C3-C4-C5 -85°; C1-C2-C7-C8 89° | 0.003 |
| 3 | C1-C2-C3-C4 -115°; C2-C3-C4-C5 -173°; C1-C2-C7-C8 -26° | 0.021 |

CCC(=O)/C=C(\O)[N+](=O)[O-]

| conformer | shape | energy above the lowest (eV) |
| --- | --- | --- |
| 1 | C1-C2-C3-O4 0°; C2-C3-C5-C6 -179°; C5-C6-O7-H17 0°; C5-C6-N8-O9 2°; hydrogen bond O7-H···O4 1.65 Å | 0.000 |
| 2 | C1-C2-C3-O4 -104°; C2-C3-C5-C6 -178°; C5-C6-O7-H17 0°; C5-C6-N8-O9 -3°; hydrogen bond O7-H···O4 1.63 Å | 0.035 |
| 3 | C1-C2-C3-O4 0°; C2-C3-C5-C6 -1°; C5-C6-O7-H17 180°; C5-C6-N8-O9 -180°; hydrogen bond O7-H···O9 1.87 Å | 0.206 |
| 4 | C1-C2-C3-O4 100°; C2-C3-C5-C6 -5°; C5-C6-O7-H17 180°; C5-C6-N8-O9 -179°; hydrogen bond O7-H···O9 1.86 Å | 0.249 |

CC(=O)N[C@@]1(C(F)(F)F)CCO[C@@H](C(C)(C)C)C1

| conformer | shape | energy above the lowest (eV) |
| --- | --- | --- |
| 1 | C1-C2-N4-C5 176°; C2-N4-C5-C6 -179°; N4-C5-C6-F7 179°; O12-C13-C14-C15 -63°; N4 on C5 equatorial; C6 on C5 axial; C14 on C13 equatorial | 0.000 |
| 2 | C1-C2-N4-C5 -173°; C2-N4-C5-C6 82°; N4-C5-C6-F7 -62°; O12-C13-C14-C15 -62°; N4 on C5 equatorial; C6 on C5 axial; C14 on C13 equatorial | 0.016 |
| 3 | C1-C2-N4-C5 179°; C2-N4-C5-C6 -84°; N4-C5-C6-F7 -178°; O12-C13-C14-C15 -178°; N4 on C5 equatorial; C6 on C5 axial; C14 on C13 equatorial | 0.017 |
| 4 | C1-C2-N4-C5 -176°; C2-N4-C5-C6 -175°; N4-C5-C6-F7 60°; O12-C13-C14-C15 58° | 0.114 |

CC(=O)N[C@@]1(C(F)(F)F)CCO[C@H](C(C)(C)C)C1

| conformer | shape | energy above the lowest (eV) |
| --- | --- | --- |
| 1 | C1-C2-N4-C5 -177°; C2-N4-C5-C6 89°; N4-C5-C6-F7 177°; O12-C13-C14-C15 -62°; N4 on C5 axial; C6 on C5 equatorial; C14 on C13 equatorial | 0.000 |
| 2 | C1-C2-N4-C5 13°; C2-N4-C5-C6 77°; N4-C5-C6-F7 56°; O12-C13-C14-C15 -61°; N4 on C5 axial; C6 on C5 equatorial; C14 on C13 equatorial | 0.166 |
| 3 | C1-C2-N4-C5 177°; C2-N4-C5-C6 175°; N4-C5-C6-F7 177°; O12-C13-C14-C15 -56° | 0.245 |
| 4 | C1-C2-N4-C5 -172°; C2-N4-C5-C6 78°; N4-C5-C6-F7 -67°; O12-C13-C14-C15 -68° | 0.269 |

O=C(Cc1ccncn1)c1ccccc1

| conformer | shape | energy above the lowest (eV) |
| --- | --- | --- |
| 1 | O1-C2-C3-C4 97°; C2-C3-C4-C5 -63°; O1-C2-C10-C11 5° | 0.000 |
| 2 | O1-C2-C3-C4 -100°; C2-C3-C4-C5 59°; O1-C2-C10-C11 -5° | 0.000 |
| 3 | O1-C2-C3-C4 -8°; C2-C3-C4-C5 63°; O1-C2-C10-C11 -176° | 0.057 |